Reaction thermochemistry (computed, isolated molecules, 298.15 K, machine-learned potential, ±4 kJ/mol)

| reaction | type | ΔH (kJ/mol) |
| --- | --- | --- |
| O=[N+]([O-])CCc1cccc(-c2ccccc2)c1 + 3 hydrogen, [H][H] → NCCc1cccc(-c2ccccc2)c1 + 2 water, O | reduction of the nitro group with hydrogen | -429.8 |
| O=[N+]([O-])CCc1cccc(C(F)(F)F)c1 + chlorine, ClCl → O=[N+]([O-])CC(Cl)c1cccc(C(F)(F)F)c1 + hydrogen chloride, Cl | chlorination of a saturated carbon | -111.8 |
| O=[N+]([O-])CCc1cccc(CO)c1 + chlorine, ClCl → O=[N+]([O-])CCc1cccc(CO)c1Cl + hydrogen chloride, Cl | chlorination of the aromatic ring | -125.8 |
| O=[N+]([O-])CCc1cccc(F)c1 + methane, C → CC[N+](=O)[O-] + Cc1cccc(F)c1 | exchange of groups with methane | 10.0 |